**Computed proton affinities of C#Cc1cc(C=O)cc(-c2ccccc2)c1 (isolated molecules, 298.15 K, from a machine-learned potential, ±3 kJ/mol)**

ion formed: atom; proton affinity (kJ/mol)
C#Cc1cc(C=[OH+])cc(-c2ccccc2)c1: O; 840